# Bond strengths (calculated, gas phase, 298.15 K, machine-learned potential, ±0.6 kcal/mol)

## N#Cc1ccc(C2=CC2c2ccccc2)cc1

bond: radicals formed; bond dissociation enthalpy (kcal/mol)
C-C: [C]#N + [c]1ccc(C2=CC2c2ccccc2)cc1; 133.5
C-C: N#Cc1cc[c]cc1 + [C]1=CC1c1ccccc1; 115.9
C-C: N#Cc1ccc(C2=C[CH]2)cc1 + [c]1ccccc1; 98.9
C-H: N#Cc1[c]cc(C2=CC2c2ccccc2)cc1 + [H]; 114.4
C-H: N#Cc1c[c]c(C2=CC2c2ccccc2)cc1 + [H]; 114.2
C-H: N#Cc1ccc(C2=[C]C2c2ccccc2)cc1 + [H]; 106.5
C-H: N#Cc1ccc(C2=C[C]2c2ccccc2)cc1 + [H]; 87.5
C-H: N#Cc1ccc(C2=CC2c2[c]cccc2)cc1 + [H]; 112.8
C-H: N#Cc1ccc(C2=CC2c2c[c]ccc2)cc1 + [H]; 112.4
C-H: N#Cc1ccc(C2=CC2c2cc[c]cc2)cc1 + [H]; 113.0

## C1CC2CCSC2O1

C-H: [CH]1CC2CCSC2O1 + [H]; 94.3
C-H: [CH]1COC2SCCC12 + [H]; 97.0
C-H: C1C[C]2CCSC2O1 + [H]; 99.0
C-H: [CH]1CSC2OCCC12 + [H]; 98.5
C-H: [CH]1CC2CCOC2S1 + [H]; 91.3
C-H: C1CC2CCS[C]2O1 + [H]; 93.8

## NC(=O)c1cccc(NC(=O)CO)c1

C-N: [NH2] + O=[C]c1cccc(NC(=O)CO)c1; 98.5
C-C: N[C]=O + O=C(CO)Nc1c[c]ccc1; 101.0
C-N: NC(=O)c1c[c]ccc1 + [NH]C(=O)CO; 111.7
C-N: [NH]c1cccc(C(N)=O)c1 + O=[C]CO; 86.3
C-C: NC(=O)c1cccc(N[C]=O)c1 + [CH2]O; 85.7
C-O: [CH2]C(=O)Nc1cccc(C(N)=O)c1 + [OH]; 91.1
N-H: [NH]C(=O)c1cccc(NC(=O)CO)c1 + [H]; 111.0
C-H: NC(=O)c1[c]ccc(NC(=O)CO)c1 + [H]; 111.8
C-H: NC(=O)c1c[c]cc(NC(=O)CO)c1 + [H]; 113.0
C-H: NC(=O)c1cc[c]c(NC(=O)CO)c1 + [H]; 113.2
N-H: NC(=O)c1cccc([N]C(=O)CO)c1 + [H]; 96.7
C-H: NC(=O)c1cccc(NC(=O)[CH]O)c1 + [H]; 84.1
O-H: NC(=O)c1cccc(NC(=O)C[O])c1 + [H]; 105.0
C-H: NC(=O)c1[c]c(NC(=O)CO)ccc1 + [H]; 110.2